# Calculated geometry (isolated molecules, Å, at the energy minimum)

37
C12H22N2S
H -3.67 -2.50 2.43
H 3.39 0.11 -3.54
C 1.50 0.51 -0.13
H 3.91 -0.73 -2.07
C -2.90 -1.75 2.27
H -0.26 -1.05 1.51
N -3.54 -0.44 2.19
H 3.01 1.83 0.22
H -1.59 -3.05 1.14
H 1.04 -0.04 -2.86
C -1.03 -1.02 0.73
H -3.06 1.55 1.84
H 2.52 1.97 -2.21
H -0.21 1.66 1.58
H -4.23 -0.45 1.46
C 1.38 -0.81 -0.88
C 3.16 -0.06 -2.49
H -1.30 2.46 0.47
C -0.70 1.55 0.60
C -2.08 -2.09 1.03
C 3.20 1.26 -1.73
H -2.32 0.39 -0.21
H 1.72 -1.65 -2.84
H -2.75 -2.17 0.17
H 2.06 -1.52 -0.41
H 4.20 1.69 -1.77
H -1.90 0.66 2.80
C 0.39 1.52 -0.47
H -0.05 1.32 -1.45
C -2.55 0.59 1.92
C 1.77 -0.67 -2.35
N 2.87 1.00 -0.33
H 0.84 2.51 -0.53
H -2.26 -1.75 3.15
C -1.67 0.38 0.68
S -0.29 -1.52 -0.86
H 1.43 0.30 0.94

Structure: C1CN[C@H]2CC[C@@H]3CNCC[C@H]3S[C@H]2C1

37
C12H22N2S
H -0.98 -4.68 -1.09
H 3.09 2.09 0.29
C 0.28 1.80 0.46
C 0.16 -1.77 0.39
H -3.25 -1.74 0.76
H 2.01 4.14 0.78
S 1.58 -0.64 0.12
H -0.00 -2.46 -1.64
C -1.13 1.44 0.90
H -2.07 -2.59 1.74
C 2.67 2.59 -0.59
H -1.42 2.18 1.65
H 2.63 0.83 -1.86
C -0.94 -3.90 -0.33
H 1.65 4.48 -0.91
H -0.21 3.28 -0.84
C -1.21 -1.10 0.45
H 0.36 -2.20 1.37
H 0.06 0.53 -1.29
H -1.80 1.57 0.05
C 0.16 -2.89 -0.65
H -0.71 -4.40 0.62
C -1.31 0.03 1.47
H -1.45 -0.71 -0.55
C 0.85 0.85 -0.62
N -2.26 -3.30 -0.19
N 0.31 3.19 0.02
H -2.30 -0.00 1.93
C 1.94 1.56 -1.44
C -2.25 -2.19 0.74
C 1.68 3.68 -0.16
H 0.94 1.73 1.33
H 1.13 -3.38 -0.67
H 3.50 3.03 -1.14
H -0.60 -0.14 2.28
H 1.47 2.07 -2.29
H -2.57 -2.98 -1.10

Structure: C1CN[C@H]2CC[C@@H]3CNCC[C@H]3S[C@@H]2C1

20
C7H12O
H -2.94 -0.36 0.26
H 1.79 -0.07 0.95
C -1.00 0.49 0.68
C -0.22 -0.80 0.43
C -2.43 0.17 1.07
H -0.32 -1.45 1.31
H -1.42 0.90 -1.40
H 3.78 -0.12 -0.21
C 1.89 -0.92 -0.94
H -0.66 -1.34 -0.42
C 3.32 -0.63 -1.08
O 3.99 -0.90 -2.05
H 0.05 1.67 -0.83
H -0.52 1.02 1.51
C -0.97 1.40 -0.55
H -2.47 -0.46 1.96
H -1.52 2.32 -0.36
H -2.99 1.08 1.27
C 1.23 -0.57 0.17
H 1.41 -1.42 -1.77

Structure: CC(C)C/C=C/C=O

24
C11H10O2S
H 3.24 1.64 0.73
C 0.73 0.47 0.95
H -4.18 -2.10 -0.37
C -2.64 -1.91 -1.86
H -3.19 -2.44 -2.62
C 1.06 1.74 0.66
H -0.94 -1.55 -3.11
C -2.49 -1.03 0.38
H 1.75 4.24 0.07
C 2.40 2.29 0.56
H 0.23 2.42 0.51
H 3.57 4.01 0.18
O -0.60 0.15 1.12
C -0.66 -0.72 -1.16
H 0.32 -0.32 -1.39
C -3.20 -1.71 -0.60
C 2.58 3.58 0.25
H 2.06 -2.68 2.12
C 1.68 -0.64 1.24
O 2.86 -0.61 0.97
C -1.23 -0.54 0.09
H -2.90 -0.87 1.37
S 0.90 -2.01 2.06
C -1.38 -1.41 -2.13

Structure: C=C/C=C(/Oc1ccccc1)C(=O)S

24
C11H10O2S
H 1.70 2.87 -3.13
H 1.90 1.54 -0.37
C -2.27 1.29 -0.51
O -2.86 1.60 -1.52
H -4.29 0.84 0.41
C -0.01 -0.47 0.93
C -0.02 1.87 -1.33
H -0.29 -0.99 -1.13
H 3.24 2.51 -2.17
C -0.79 1.33 -0.37
C -0.04 -1.34 -0.14
H 0.87 -2.59 3.40
O -0.28 0.88 0.82
C 0.26 -2.69 0.08
H 0.33 -0.20 3.03
H -0.53 2.26 -2.20
C 1.42 1.94 -1.26
C 0.32 -0.91 2.21
H 0.82 -4.19 1.51
S -3.09 0.76 0.98
C 0.59 -3.15 1.35
H 0.24 -3.37 -0.76
C 0.62 -2.25 2.41
C 2.16 2.47 -2.24

Structure: C=C/C=C(\Oc1ccccc1)C(=O)S

33
C10H11F3N6O2S
F 3.16 1.70 1.50
N -1.48 -1.82 0.81
H 2.16 -2.27 0.27
C 2.03 -1.20 0.11
H 0.03 -1.74 -2.43
H 1.99 1.62 -0.61
C -0.22 -1.44 0.94
C 0.11 -0.76 -2.91
O 0.80 0.16 -2.07
N -2.71 2.31 -1.11
F 1.77 1.91 3.14
H -2.74 -2.74 2.29
H -2.59 -0.85 -0.67
N 0.60 -0.92 -0.03
H 0.70 -0.85 -3.82
C -1.77 -2.34 2.04
H 2.49 -0.65 0.93
H 1.10 -1.55 2.61
N -2.40 0.10 -0.95
C -1.40 2.03 -0.89
O 0.97 1.46 1.19
H -0.89 -0.39 -3.15
N 0.21 -1.75 2.18
C 1.93 2.13 1.84
H 2.52 -0.92 -0.82
C -3.28 1.12 -1.12
S 0.04 3.03 -0.80
H -4.34 0.95 -1.22
F 1.92 3.44 1.62
C 0.97 1.57 -0.24
N -0.78 -2.33 2.90
C 0.26 0.28 -0.77
C -1.17 0.69 -0.77

Structure: CO[C@]1(N(C)c2ncn[nH]2)c2[nH]cnc2S[C@H]1OC(F)(F)F